Calculated bond lengths and angles of OO[C@H]1C[C@@H](F)CO1 (gas phase, atoms numbered as in the SMILES, hydrogens last):

| bond | length (Å) |
| --- | --- |
| O1-O2 | 1.444 |
| O2-C3 | 1.406 |
| C3-C4 | 1.517 |
| C4-C5 | 1.518 |
| C5-F6 | 1.388 |
| C5-C7 | 1.524 |
| C7-O8 | 1.432 |
| O8-C3 | 1.405 |

| angle | value (degrees) |
| --- | --- |
| O1-O2-C3 | 106.2 |
| O2-C3-C4 | 106.8 |
| O2-C3-O8 | 111.6 |
| C4-C3-O8 | 105.7 |
| C3-C4-C5 | 103.0 |
| C4-C5-F6 | 110.1 |
| C4-C5-C7 | 103.8 |
| F6-C5-C7 | 109.7 |
| C5-C7-O8 | 107.3 |
| C7-O8-C3 | 109.6 |